Reaction energies, computed (gas phase, 298.15 K, ±3 kJ/mol)

| reaction | type | reaction enthalpy (kJ/mol) | Gibbs energy of reaction (kJ/mol) |
| --- | --- | --- | --- |
| CSCCC(C)N[N+](=O)[O-] + ClCl = CSC(Cl)CC(C)N[N+](=O)[O-] + Cl | chlorination of a saturated carbon | -123.0 | -118.9 |
| CSCCC(C)N[N+](=O)[O-] + C = CC(C)N[N+](=O)[O-] + CCSC | exchange of groups with methane | 14.2 | 1.9 |
| COC1CCCCC1CO + C = CO + COC1CCCCC1C | exchange of groups with methane | 30.8 | 20.7 |
| COC1CCCCC1CO = C=C1CCCCC1OC + O | loss of water | 35.3 | -11.8 |
| CCc1cc(C)no1 + O[N+](=O)[O-] = CCc1onc(C)c1[N+](=O)[O-] + O | nitration of the aromatic ring with nitric acid | -117.7 | -109.9 |
| CCc1cc(C)no1 + ClCl = CCc1cc(CCl)no1 + Cl | chlorination of a saturated carbon | -109.7 | -107.6 |